Acidities (computed, gas phase, 298.15 K, machine-learned potential, ±0.02 eV)

OCc1ccncc1S

| ion formed | atom | deprotonation enthalpy (eV) |
| --- | --- | --- |
| OCc1ccncc1[S-] | S | 14.092 |

OCC=CB(O)O

| ion formed | atom | deprotonation enthalpy (eV) |
| --- | --- | --- |
| [O-]B(O)C=CCO | O | 14.914 |